A distorted molecule, computed positions (Å) and forces (eV/Å, ±0.009). Atoms in the order of the SMILES, hydrogens last

COC(=O)[C@@H](CO)Cc1cccs1

Energy above the relaxed shape: 0.159 eV

{"atoms": ["C", "O", "C", "O", "C", "C", "O", "C", "C", "C", "C", "C", "S", "H", "H", "H", "H", "H", "H", "H", "H", "H", "H", "H", "H"],
 "positions": [[2.259, -3.293, 1.102], [1.77, -1.946, 1.028], [1.312, -1.583, -0.174], [1.331, -2.317, -1.136], [0.747, -0.185, -0.164], [0.738, 0.394, -1.576], [-0.148, -0.289, -2.438], [-0.667, -0.235, 0.455], [-1.284, 1.119, 0.581], [-2.116, 1.75, -0.303], [-2.473, 3.064, 0.109], [-1.9, 3.411, 1.299], [-0.933, 2.143, 1.921], [2.591, -3.424, 2.126], [1.465, -3.994, 0.861], [3.083, -3.432, 0.409], [1.448, 0.495, 0.536], [1.757, 0.386, -1.975], [0.399, 1.426, -1.534], [0.172, -1.197, -2.48], [-0.609, -0.723, 1.428], [-1.303, -0.844, -0.188], [-2.444, 1.284, -1.22], [-3.124, 3.719, -0.449], [-2.004, 4.333, 1.845]],
 "forces": [[-0.01, 0.007, 0.041], [0.002, -0.045, 0.0], [0.091, 0.079, 0.115], [-0.016, 0.012, -0.028], [1.282, 1.337, 1.33], [0.109, 0.059, 0.042], [-0.019, -0.025, 0.025], [0.078, 0.042, 0.026], [-0.023, 0.04, 0.004], [0.013, -0.025, 0.011], [0.015, 0.016, 0.022], [-0.021, 0.006, -0.015], [0.016, -0.02, -0.004], [-0.009, 0.003, -0.026], [0.0, -0.004, -0.001], [0.012, 0.004, -0.012], [-1.503, -1.484, -1.522], [-0.021, -0.004, 0.008], [-0.004, 0.005, 0.002], [0.002, 0.007, -0.006], [-0.005, 0.0, 0.013], [0.021, -0.003, -0.009], [-0.004, -0.003, -0.007], [-0.007, 0.001, -0.005], [0.003, -0.007, -0.004]]}